Conformers, computed (isolated molecules, atoms numbered as in the SMILES, hydrogens last, ±0.4 kJ/mol)

C1CC[C@@H]2NCN[C@@H]3NC[C@@H]3[C@@H]2C1

| conformer | shape | relative energy (kJ/mol) |
| --- | --- | --- |
| 1 | N5 on C4 axial; C11 on C12 equatorial | 0.00 |
| 2 | N5 on C4 equatorial; C11 on C12 axial | 25.73 |
| 3 | N5 on C4 equatorial; C11 on C12 axial | 32.43 |
| 4 | differs in other angles | 33.65 |

C1CC[C@@H]2NCN[C@@H]3NC[C@@H]3[C@H]2C1

| conformer | shape | relative energy (kJ/mol) |
| --- | --- | --- |
| 1 | N5 on C4 equatorial; C11 on C12 equatorial | 0.00 |
| 2 | N5 on C4 equatorial; C11 on C12 equatorial | 22.46 |
| 3 | differs in other angles | 24.38 |
| 4 | differs in other angles | 27.65 |

C1CC[C@@H]2NCN[C@@H]3NC[C@H]3[C@@H]2C1

| conformer | shape | relative energy (kJ/mol) |
| --- | --- | --- |
| 1 | differs in other angles | 0.00 |
| 2 | N5 on C4 axial; C11 on C12 equatorial | 17.36 |
| 3 | N5 on C4 axial; C11 on C12 equatorial | 22.93 |
| 4 | differs in other angles | 26.26 |
| 5 | differs in other angles | 31.00 |

C1CC[C@@H]2O[C@@H]3CCC[C@@H]3[C@@H]2C1

| conformer | shape | relative energy (kJ/mol) |
| --- | --- | --- |
| 1 | O5 on C4 axial; C10 on C11 equatorial | 0.00 |
| 2 | O5 on C4 axial; C10 on C11 equatorial | 3.25 |
| 3 | differs in other angles | 17.11 |
| 4 | differs in other angles | 19.05 |

C1CC[C@@H]2O[C@@H]3CS[C@@H](C[C@]45CCC[C@@H]4CNCO5)C[C@@H]3[C@@H]2C1

| conformer | shape | relative energy (kJ/mol) |
| --- | --- | --- |
| 1 | S8-C9-C10-C11 -177°; C9-C10-C11-C12 -92° | 0.00 |
| 2 | S8-C9-C10-C11 84°; C9-C10-C11-C12 -58° | 14.77 |
| 3 | S8-C9-C10-C11 -88°; C9-C10-C11-C12 10° | 18.17 |
| 4 | S8-C9-C10-C11 -91°; C9-C10-C11-C12 -88° | 27.15 |
| 5 | S8-C9-C10-C11 -177°; C9-C10-C11-C12 -92° | 27.61 |

C1CC[C@@H]2O[C@@H]3CS[C@@H](C[C@]45CCC[C@@H]4CNCO5)C[C@H]3[C@@H]2C1

| conformer | shape | relative energy (kJ/mol) |
| --- | --- | --- |
| 1 | S8-C9-C10-C11 -177°; C9-C10-C11-C12 -90° | 0.00 |
| 2 | S8-C9-C10-C11 88°; C9-C10-C11-C12 -59° | 11.70 |
| 3 | S8-C9-C10-C11 -72°; C9-C10-C11-C12 -63° | 14.07 |
| 4 | S8-C9-C10-C11 -177°; C9-C10-C11-C12 -97° | 16.50 |
| 5 | S8-C9-C10-C11 -89°; C9-C10-C11-C12 13° | 19.89 |